Tautomeric equilibria (computed, gas phase, 298.15 K, ±1.2 kJ/mol)

| tautomer A | tautomer B | ΔH (A to B) (kJ/mol) | ΔG (A to B) (kJ/mol) | B at equilibrium (%) |
| --- | --- | --- | --- | --- |
| CC(C)=C(N)O | CC(C)C(N)=O | -100.3 | -99.5 | >99 |
| CC(C)C(=N)O | CC(C)C(N)=O | -47.8 | -50.8 | >99 |